**Reaction enthalpies from bond strengths, calculated (isolated molecules, 298.15 K, bond dissociation enthalpies in kcal/mol, ±0.5 kcal/mol)**

C=CC=CNCC=C + OO → O + C=CCNC=CC(=C)O; broken H-C in C=CC=CNCC=C 99.5, O-O in OO 50.1; formed H-O in O 118.6, C-O in C=CCNC=CC(=C)O 99.8; ΔH 149.6 - 218.4 = -68.8 kcal/mol

C=Cc1cc(OC)cc(S(C)(=O)=O)c1 + [H][H] → C=Cc1cccc(S(C)(=O)=O)c1 + CO; broken C-O in C=Cc1cc(OC)cc(S(C)(=O)=O)c1 102.9, H-H in [H][H] 104.1; formed C-H in C=Cc1cccc(S(C)(=O)=O)c1 113.2, O-H in CO 104.7; ΔH 207.0 - 217.9 = -10.9 kcal/mol